Conformers of CC(=O)Nc1coc(S(C)(=O)=O)n1, computed (gas phase, atoms numbered as in the SMILES, hydrogens last, machine-learned potential, ±0.004 eV)

conformer: shape | ΔE (eV)
1: C1-C2-N4-C5 -179°; C2-N4-C5-C6 0°; O7-C8-S9-C10 -180° | 0.000
2: C1-C2-N4-C5 -179°; C2-N4-C5-C6 0°; O7-C8-S9-C10 1° | 0.068
3: C1-C2-N4-C5 0°; C2-N4-C5-C6 1°; O7-C8-S9-C10 -180° | 0.198
4: C1-C2-N4-C5 11°; C2-N4-C5-C6 -126°; O7-C8-S9-C10 -163° | 0.235
5: C1-C2-N4-C5 0°; C2-N4-C5-C6 -180°; O7-C8-S9-C10 180° | 0.272